Bonds broken and formed, calculated (isolated molecules, 298.15 K, bond dissociation enthalpies in kJ/mol, from a machine-learned potential, ±2 kJ/mol)

CC#CCC(=N)CCl + chlorine (ClCl) -> hydrogen chloride (Cl) + CC#CC(Cl)C(=N)CCl: ΔH -108.7 kJ/mol
  broken: H-C in CC#CCC(=N)CCl 340.2, Cl-Cl in chlorine (ClCl) 242.0
  formed: H-Cl in hydrogen chloride (Cl) 431.1, C-Cl in CC#CC(Cl)C(=N)CCl 259.8

CC#CCC(=N)O + water (O) -> CC#CCC(O)=NO + hydrogen ([H][H]): ΔH 205.1 kJ/mol
  broken: N-H in CC#CCC(=N)O 425.5, O-H in water (O) 496.4
  formed: N-O in CC#CCC(O)=NO 281.4, H-H in hydrogen ([H][H]) 435.4